# Calculated geometry of C#CC[C@H](CN)C(C)C, C8H15N (gas phase, Å, at the energy minimum)

24
C#CC[C@H](CN)C(C)C
H -1.1821 1.3692 0.6699
H 0.4178 2.0372 0.9723
H 0.3896 -1.9809 -1.6550
H 1.2223 1.4462 -2.5929
C 1.1819 1.3770 -1.5061
H 2.0066 -1.3065 -1.4219
H 2.2095 1.3387 -1.1373
C -2.8577 -1.3987 0.2518
H -0.6262 0.2348 -1.3983
C -1.6874 -1.3884 0.5442
H 1.4585 -0.1147 0.7825
C 0.4193 -0.0418 0.4443
N -0.3075 0.9662 2.5858
H 1.0744 -0.9061 -2.8628
H -0.4390 1.8561 3.0457
H -3.8872 -1.4253 -0.0047
H -0.1661 -1.4284 1.9790
C -0.2689 -1.3389 0.8976
H 0.7249 2.2925 -1.1362
H 0.2366 -2.2024 0.4680
C 0.4161 0.1263 -1.0814
C -0.2115 1.1653 1.1383
C 1.0015 -1.0909 -1.7913
H -1.1253 0.4135 2.8085

Rotational constants (GHz): 1.768, 1.308, 0.915